Enthalpies of isomers, calculated (gas phase, 298.15 K):

C7H7NO3 (±0.2 kcal/mol):

{"isomer": "C#CC/C=N\\OC(=O)CC=O", "relative_enthalpy_kcal_per_mol": 0.0}
{"isomer": "C#CC/C=N/OC(=O)CC=O", "relative_enthalpy_kcal_per_mol": 0.4}

C14H18N2O2S2 (±0.3 kcal/mol):

{"isomer": "C[C@H](CCc1ccccc1)[C@H](c1cnsc1)S(N)(=O)=O", "relative_enthalpy_kcal_per_mol": 0.0}
{"isomer": "C[C@H](CCc1ccccc1)[C@@H](c1cnsc1)S(N)(=O)=O", "relative_enthalpy_kcal_per_mol": 0.2}

C9H9NO3 (±0.6 kcal/mol):

{"isomer": "CC(=O)OC(=O)Cc1ccncc1", "relative_enthalpy_kcal_per_mol": 0.0}
{"isomer": "CC(=O)Oc1ccc(C(C)=O)cn1", "relative_enthalpy_kcal_per_mol": 1.7}

C8H13NO2S2 (±0.2 kcal/mol):

{"isomer": "O=[N+]([O-])[C@H]1CSS[C@H]2CCC[C@H]2C1", "relative_enthalpy_kcal_per_mol": 0.0}
{"isomer": "O=[N+]([O-])[C@H]1CSS[C@H]2CCC[C@@H]2C1", "relative_enthalpy_kcal_per_mol": 0.6}
{"isomer": "O=[N+]([O-])[C@H]1CSS[C@@H]2CCC[C@@H]2C1", "relative_enthalpy_kcal_per_mol": 1.2}
{"isomer": "O=[N+]([O-])[C@H]1CSS[C@@H]2CCC[C@H]2C1", "relative_enthalpy_kcal_per_mol": 1.3}